Bonds broken and formed (computed, isolated molecules, 298.15 K, bond dissociation enthalpies in kcal/mol, from a machine-learned potential, ±0.5 kcal/mol):

C#Cc1nc(C)c[nH]1 + N (ammonia) → CN (methylamine) + C#Cc1ncc[nH]1
Broken: C-C in C#Cc1nc(C)c[nH]1 109.8, N-H in N (ammonia) 107.2
Formed: C-N in CN (methylamine) 84.2, C-H in C#Cc1ncc[nH]1 117.6
ΔH = 217.0 - 201.8 = 15.2 kcal/mol

C#Cc1nc(F)c[nH]1 + F (hydrogen fluoride) → FF (fluorine) + C#Cc1ncc[nH]1
Broken: F-C in C#Cc1nc(F)c[nH]1 129.2, F-H in F (hydrogen fluoride) 136.3
Formed: F-F in FF (fluorine) 38.3, C-H in C#Cc1ncc[nH]1 117.6
ΔH = 265.5 - 155.9 = 109.6 kcal/mol